**Conformers, computed (gas phase, atoms numbered as in the SMILES, hydrogens last, from a machine-learned potential, ±0.4 kJ/mol)**

**CCC/C=C\OC**

conformer,shape,relative energy (kJ/mol)
1,C1-C2-C3-C4 67°; C2-C3-C4-C5 -108°; C4-C5-O6-C7 -170°,0.0
2,C1-C2-C3-C4 -65°; C2-C3-C4-C5 111°; C4-C5-O6-C7 -168°,0.2
3,C1-C2-C3-C4 -179°; C2-C3-C4-C5 -118°; C4-C5-O6-C7 -168°,0.5
4,C1-C2-C3-C4 63°; C2-C3-C4-C5 102°; C4-C5-O6-C7 -173°,2.4
5,C1-C2-C3-C4 63°; C2-C3-C4-C5 108°; C4-C5-O6-C7 -170°,2.5

**C=CCNS(=O)(=O)c1ccccc1**

conformer,shape,relative energy (kJ/mol)
1,C1-C2-C3-N4 122°; C2-C3-N4-S5 168°; C3-N4-S5-O6 177°; N4-S5-C8-C9 86°,0.0
2,C1-C2-C3-N4 9°; C2-C3-N4-S5 -166°; C3-N4-S5-O6 52°; N4-S5-C8-C9 -86°,1.9
3,C1-C2-C3-N4 122°; C2-C3-N4-S5 171°; C3-N4-S5-O6 31°; N4-S5-C8-C9 108°,4.1
4,C1-C2-C3-N4 -124°; C2-C3-N4-S5 77°; C3-N4-S5-O6 23°; N4-S5-C8-C9 116°,5.1
5,C1-C2-C3-N4 -8°; C2-C3-N4-S5 170°; C3-N4-S5-O6 164°; N4-S5-C8-C9 109°,5.5

**OB(O)c1nnc2nccnc2c1B(O)O**

conformer,shape,relative energy (kJ/mol)
1,H17-O1-B2-O3 0°; O1-B2-O3-H18 180°; O1-B2-C4-N5 -179°; C12-C13-B14-O15 88°; C13-B14-O15-H21 -180°; hydrogen bond O3-H···N5 2.23 Å,0.0
2,H17-O1-B2-O3 4°; O1-B2-O3-H18 1°; O1-B2-C4-N5 -165°; C12-C13-B14-O15 82°; C13-B14-O15-H21 2°,25.0

**C=CCCCN(C)C**

conformer,shape,relative energy (kJ/mol)
1,C1-C2-C3-C4 113°; C2-C3-C4-C5 -64°; C3-C4-C5-N6 -56°; C4-C5-N6-C7 170°,0.0
2,C1-C2-C3-C4 111°; C2-C3-C4-C5 56°; C3-C4-C5-N6 50°; C4-C5-N6-C7 -172°,1.6
3,C1-C2-C3-C4 0°; C2-C3-C4-C5 179°; C3-C4-C5-N6 56°; C4-C5-N6-C7 -172°,2.2
4,C1-C2-C3-C4 121°; C2-C3-C4-C5 -65°; C3-C4-C5-N6 176°; C4-C5-N6-C7 69°,3.0

**c1ccc(Cc2cocc2C2CC2)cc1**

conformer,shape,relative energy (kJ/mol)
1,C3-C4-C5-C6 -50°; C4-C5-C6-C7 116°; C9-C10-C11-C12 -94°,0.0
2,C3-C4-C5-C6 -47°; C4-C5-C6-C7 120°; C9-C10-C11-C12 102°,0.2
3,C3-C4-C5-C6 131°; C4-C5-C6-C7 122°; C9-C10-C11-C12 105°,0.3

**C=C[C@@H](CC(C)=O)N/C=C/[Si](C)(C)C**

conformer,shape,relative energy (kJ/mol)
1,C1-C2-C3-C4 0°; C2-C3-C4-C5 -76°; C3-C4-C5-C6 159°; C2-C3-N8-C9 165°; C3-N8-C9-C10 -14°,0.0
2,C1-C2-C3-C4 -116°; C2-C3-C4-C5 61°; C3-C4-C5-C6 -123°; C2-C3-N8-C9 68°; C3-N8-C9-C10 -159°; hydrogen bond N8-H···O7 2.12 Å,0.5
3,C1-C2-C3-C4 6°; C2-C3-C4-C5 177°; C3-C4-C5-C6 51°; C2-C3-N8-C9 74°; C3-N8-C9-C10 12°,1.0
4,C1-C2-C3-C4 -101°; C2-C3-C4-C5 -70°; C3-C4-C5-C6 174°; C2-C3-N8-C9 158°; C3-N8-C9-C10 10°,1.5
5,C1-C2-C3-C4 116°; C2-C3-C4-C5 -173°; C3-C4-C5-C6 103°; C2-C3-N8-C9 68°; C3-N8-C9-C10 154°; hydrogen bond N8-H···O7 2.16 Å,1.9